Calculated positions (bohr), a molecule relaxed and distorted. Atoms in the order of the SMILES, hydrogens last

COCCC(=O)OCSC

0.0060 hartree higher:
{"atoms": ["C", "O", "C", "C", "C", "O", "O", "C", "S", "C", "H", "H", "H", "H", "H", "H", "H", "H", "H", "H", "H", "H"],
 "positions": [[-4.217, 2.535, 2.361], [-2.86, 0.401, 1.524], [-1.515, -0.749, 3.519], [0.107, -2.806, 2.377], [2.015, -1.645, 0.611], [3.262, 0.192, 1.107], [2.144, -2.926, -1.584], [3.756, -1.876, -3.494], [1.996, -0.352, -5.941], [0.769, 2.298, -4.186], [-5.594, 2.019, 3.818], [-2.943, 3.969, 3.127], [-5.211, 3.304, 0.74], [-2.828, -1.545, 4.905], [-0.316, 0.644, 4.466], [1.137, -3.783, 3.871], [-1.047, -4.172, 1.367], [4.743, -3.451, -4.363], [5.08, -0.575, -2.619], [-0.504, 1.664, -2.703], [-0.278, 3.446, -5.533], [2.451, 3.519, -3.297]]}

Relaxed:
{"atoms": ["C", "O", "C", "C", "C", "O", "O", "C", "S", "C", "H", "H", "H", "H", "H", "H", "H", "H", "H", "H", "H", "H"],
 "positions": [[-4.217, 2.535, 2.361], [-2.86, 0.401, 1.524], [-1.515, -0.749, 3.519], [0.107, -2.806, 2.377], [2.015, -1.645, 0.611], [3.262, 0.192, 1.107], [2.144, -2.926, -1.584], [3.756, -1.876, -3.494], [1.996, -0.352, -5.941], [0.769, 2.298, -4.186], [-5.594, 2.019, 3.818], [-2.943, 3.969, 3.127], [-5.211, 3.304, 0.74], [-2.828, -1.545, 4.905], [-0.316, 0.644, 4.466], [1.137, -3.783, 3.871], [-1.047, -4.172, 1.367], [4.743, -3.451, -4.363], [5.08, -0.575, -2.619], [-0.504, 1.664, -2.703], [-0.278, 3.446, -5.533], [2.298, 3.407, -3.378]]}